**Calculated heats of reaction (isolated molecules, 298.15 K, machine-learned potential, ±4 kJ/mol)**

reaction	reaction enthalpy (kJ/mol)	Gibbs energy of reaction (kJ/mol)
COP(C)(=O)OCCc1ccccc1 + ClCl → CP(=O)(OCCl)OCCc1ccccc1 + Cl	-122	-117
COP(C)(=O)OCCc1ccccc1 + ClCl → COP(C)(=O)OCCc1ccc(Cl)cc1 + Cl	-123	-120